## Computed geometry and vibrations (gas phase, Å, at the energy minimum)

### O=[N+]([O-])[C@H]1CC[C@@H]2OCS[C@H]12, C6H9NO3S

Frequencies (harmonic, cm-1): 36, 54, 145, 183, 231, 272, 316, 381, 404, 495, 560, 612, 675, 738, 760, 791, 850, 859, 873, 901, 938, 957, 981, 987, 1044, 1082, 1110, 1124, 1181, 1206, 1216, 1255, 1262, 1302, 1315, 1329, 1337, 1358, 1370, 1378, 1406, 1484, 1494, 1510, 1605, 3032, 3052, 3078, 3084, 3130, 3132, 3142, 3147, 3154
Zero-point energy: 4.297 eV
Entropy at 298.15 K (vibrations below 60 cm^-1 counted as 60): 405.1 J/(mol K)
Rotational constants (GHz): 1.886, 0.739, 0.629

20
C6H9NO3S
O 1.3545 -1.4825 1.9438
N 1.9798 -0.5987 1.3731
O 3.1803 -0.4101 1.4784
C 1.2364 0.2959 0.4180
C 1.1780 -0.4127 -0.9385
C -0.0582 -1.3045 -0.8323
C -1.0631 -0.4151 -0.1222
O -1.6549 0.4352 -1.0950
C -2.1472 1.5738 -0.4562
S -0.7995 2.1713 0.6186
C -0.2267 0.4658 0.8498
H 1.8067 1.2178 0.4030
H 1.0196 0.3514 -1.6983
H 2.1016 -0.9402 -1.1662
H -0.4392 -1.6263 -1.7985
H 0.1498 -2.1823 -0.2232
H -1.8429 -0.9596 0.4146
H -3.0238 1.3420 0.1530
H -2.3868 2.3252 -1.2021
H -0.3645 0.1540 1.8803

### C/N=C/c1ccc(OC)cc1, C9H11NO

Frequencies (harmonic, cm-1): 56, 108, 124, 128, 195, 217, 254, 273, 330, 396, 430, 433, 483, 534, 604, 647, 734, 788, 822, 853, 877, 943, 976, 998, 1028, 1038, 1082, 1125, 1139, 1156, 1183, 1188, 1214, 1255, 1287, 1330, 1348, 1400, 1443, 1455, 1480, 1488, 1507, 1508, 1517, 1554, 1626, 1661, 1707, 2991, 2994, 3023, 3088, 3092, 3110, 3160, 3173, 3199, 3213, 3222
Zero-point energy: 4.971 eV
Entropy at 298.15 K (vibrations below 60 cm^-1 counted as 60): 420.4 J/(mol K)
Rotational constants (GHz): 4.562, 0.474, 0.432

22
C9H11NO
C 0.9008 -3.5245 -2.6348
N 0.5016 -2.7434 -1.4838
C 0.5509 -1.4787 -1.6003
C 0.1772 -0.5649 -0.5173
C -0.2715 -1.0399 0.7229
C -0.6178 -0.1595 1.7250
C -0.5239 1.2221 1.5136
O -0.8906 1.9999 2.5631
C -0.8122 3.4005 2.3830
C -0.0796 1.7102 0.2900
C 0.2663 0.8067 -0.7144
H 0.0723 -4.1643 -2.9363
H 1.7266 -4.1767 -2.3537
H 1.2061 -2.9085 -3.4880
H 0.8810 -1.0040 -2.5337
H -0.3406 -2.1073 0.8747
H -0.9662 -0.5084 2.6864
H 0.2128 3.7157 2.1806
H -1.4603 3.7300 1.5694
H -1.1487 3.8400 3.3156
H 0.0029 2.7696 0.1056
H 0.6129 1.1854 -1.6678

### N#C/C=C/Oc1ccccc1, C9H7NO

Frequencies (harmonic, cm-1): 26, 70, 124, 174, 218, 250, 418, 429, 451, 490, 513, 552, 624, 647, 706, 788, 808, 814, 846, 931, 974, 986, 1007, 1020, 1042, 1052, 1092, 1161, 1174, 1188, 1260, 1297, 1318, 1345, 1363, 1490, 1528, 1640, 1645, 1680, 2276, 3190, 3198, 3206, 3212, 3216, 3217, 3222
Zero-point energy: 3.712 eV
Entropy at 298.15 K (vibrations below 60 cm^-1 counted as 60): 402.6 J/(mol K)
Rotational constants (GHz): 2.541, 0.580, 0.566

18
C9H7NO
N -0.1751 -4.4624 1.8354
C -0.1751 -3.4417 1.2862
C -0.1696 -2.1787 0.6291
C -0.5888 -2.0961 -0.6421
O -0.6450 -0.9818 -1.3958
C -0.2322 0.2045 -0.7956
C -1.1655 0.9806 -0.1272
C -0.7567 2.1868 0.4312
C 0.5670 2.5988 0.3171
C 1.4878 1.8046 -0.3583
C 1.0910 0.5959 -0.9207
H 0.1745 -1.3183 1.1822
H -0.9321 -2.9597 -1.1919
H -2.1882 0.6403 -0.0533
H -1.4738 2.8034 0.9535
H 0.8796 3.5368 0.7520
H 2.5154 2.1246 -0.4506
H 1.7868 -0.0377 -1.4513

### N#C/C=C\Oc1ccccc1, C9H7NO

Frequencies (harmonic, cm-1): 36, 55, 98, 154, 267, 315, 352, 419, 426, 506, 551, 585, 622, 702, 725, 744, 769, 840, 863, 918, 955, 963, 983, 1004, 1019, 1045, 1098, 1124, 1173, 1188, 1250, 1295, 1323, 1353, 1424, 1493, 1530, 1642, 1645, 1697, 2278, 3187, 3190, 3197, 3204, 3213, 3218, 3234
Zero-point energy: 3.712 eV
Entropy at 298.15 K (vibrations below 60 cm^-1 counted as 60): 404.1 J/(mol K)
Rotational constants (GHz): 3.543, 0.529, 0.483

18
C9H7NO
N -2.2208 3.9710 1.5087
C -2.4603 2.9399 1.0380
C -2.7909 1.6846 0.4524
C -1.8889 0.7131 0.2672
O -0.6144 0.8432 0.6778
C 0.3132 -0.0496 0.1731
C 1.3321 -0.4349 1.0332
C 2.3134 -1.3008 0.5704
C 2.2724 -1.7787 -0.7366
C 1.2501 -1.3757 -1.5858
C 0.2645 -0.4995 -1.1390
H -3.8131 1.5129 0.1577
H -2.1590 -0.2317 -0.1856
H 1.3415 -0.0527 2.0431
H 3.1100 -1.6050 1.2336
H 3.0382 -2.4522 -1.0921
H 1.2216 -1.7288 -2.6064
H -0.5096 -0.1552 -1.8098

### CSCNC[C@]12C[C@H](C(F)F)O[C@@H]1CCS2, C10H17F2NOS2

Frequencies (harmonic, cm-1): 31, 45, 60, 71, 90, 101, 120, 147, 151, 166, 216, 250, 269, 302, 308, 345, 360, 396, 406, 477, 496, 513, 523, 571, 587, 681, 687, 714, 746, 793, 817, 819, 856, 896, 924, 956, 969, 973, 986, 1012, 1020, 1058, 1065, 1070, 1098, 1111, 1127, 1140, 1145, 1169, 1195, 1201, 1227, 1260, 1268, 1277, 1289, 1305, 1316, 1325, 1333, 1336, 1357, 1364, 1398, 1409, 1440, 1469, 1471, 1480, 1486, 1492, 1494, 1495, 1506, 1527, 2969, 2972, 2982, 3038, 3045, 3074, 3077, 3082, 3083, 3085, 3123, 3134, 3138, 3142, 3149, 3150, 3519
Zero-point energy: 7.397 eV
Entropy at 298.15 K (vibrations below 60 cm^-1 counted as 60): 550.1 J/(mol K)
Rotational constants (GHz): 0.462, 0.351, 0.241

33
C10H17F2NOS2
C -0.8899 3.7587 0.5711
S -1.9843 3.0519 -0.6704
C -0.7851 2.0506 -1.5740
N -0.2022 0.9944 -0.7689
C -1.1052 -0.1312 -0.5825
C -0.5677 -1.2146 0.3579
C -0.0599 -0.6284 1.6762
C 1.4724 -0.4902 1.4090
C 1.9910 0.9174 1.5528
F 3.3289 0.9455 1.3398
F 1.7788 1.3151 2.8387
O 1.7173 -0.9402 0.0679
C 0.7045 -1.9130 -0.1047
C 0.4297 -2.5308 -1.4476
C -0.8945 -3.2960 -1.1993
S -1.7307 -2.6035 0.3119
H -1.4840 4.4551 1.1575
H -0.0725 4.3002 0.0981
H -0.4948 2.9858 1.2250
H -1.3379 1.6795 -2.4462
H 0.0152 2.6998 -1.9285
H 0.6640 0.6790 -1.1876
H -1.4006 -0.5862 -1.5380
H -2.0214 0.2539 -0.1322
H -0.2343 -1.3093 2.5061
H -0.5181 0.3310 1.9058
H 2.0393 -1.1183 2.1021
H 1.5088 1.6227 0.8824
H 0.8917 -2.7320 0.6039
H 1.2150 -3.2126 -1.7653
H 0.3065 -1.7680 -2.2147
H -0.7085 -4.3481 -1.0011
H -1.5712 -3.2178 -2.0453